Computed geometry (isolated molecules, Å, at the energy minimum):

N#CC[C@@H]1CCC=C1CF, C8H10FN

20
C8H10FN
C -1.296 0.878 1.526
H -2.025 0.713 -1.243
H 0.944 -1.449 -1.143
H 2.878 0.329 0.357
H 2.553 -1.381 0.579
H -2.150 0.234 1.311
C 1.283 -0.431 -0.943
H 1.203 -0.112 2.458
C -0.071 0.418 0.823
N -1.962 -2.380 -0.704
H -1.143 0.925 2.602
C 0.054 0.457 -0.683
H -1.023 0.022 -2.510
C -1.641 -1.323 -1.045
C -1.207 0.019 -1.436
C 2.083 -0.420 0.371
H 0.248 1.488 -0.991
F -1.636 2.158 1.081
C 1.043 -0.046 1.391
H 1.864 -0.097 -1.801

Rotational constants (GHz): 1.406, 1.315, 0.880

COC(=O)c1nc(OC)c[nH]1, C6H8N2O3

19
C6H8N2O3
C -0.144 0.507 -0.506
H -0.670 -3.083 0.994
C 3.212 1.697 0.251
H -3.127 -0.059 -1.586
O 2.014 0.912 0.285
C 1.072 1.323 -0.558
H -1.308 -2.013 2.251
N -0.412 -0.550 0.248
O 1.177 2.272 -1.304
N -1.179 0.822 -1.314
C -1.668 -0.910 -0.103
H 3.874 1.243 0.977
H -1.171 1.592 -1.960
H -2.236 -3.458 1.764
C -2.182 -0.077 -1.078
O -2.320 -1.951 0.439
H 2.993 2.728 0.518
H 3.651 1.671 -0.743
C -1.579 -2.666 1.424

Rotational constants (GHz): 2.422, 0.650, 0.516

N#C[C@@H]1CCC[C@H](F)O1, C6H8FNO

17
C6H8FNO
O 0.312 -1.567 -0.089
H 0.281 2.196 0.808
H 2.005 0.413 0.765
H -0.469 1.538 -0.638
H 1.993 1.229 -0.799
C -1.889 -0.844 -0.736
C -0.914 -1.009 0.365
C 0.092 1.275 0.260
H -1.324 -1.764 1.033
C 1.151 -0.719 -0.805
N -2.707 -0.695 -1.538
F 0.596 -0.473 -2.048
C 1.405 0.608 -0.126
H 2.060 -1.292 -0.968
H -0.183 0.083 2.036
C -0.717 0.307 1.111
H -1.693 0.714 1.372

Rotational constants (GHz): 2.306, 1.653, 1.344

CC[C@@H](O)[C@@H](C)O, C5H12O2

19
C5H12O2
H 0.732 -2.343 -1.907
H 1.616 -0.169 -0.964
O 0.194 0.208 -2.420
H -0.463 0.749 3.306
H 0.744 -0.195 -3.093
H -1.775 0.867 2.134
H -0.843 -1.975 -1.199
C -0.236 0.488 -0.142
C -0.703 1.009 2.276
H -1.303 0.305 -0.329
H 0.009 2.014 -1.284
C 0.550 -0.340 -1.146
H 0.563 -2.264 -0.157
H -0.481 2.062 2.124
O 0.051 1.863 -0.335
C 0.230 -1.820 -1.094
H 1.159 0.295 1.456
C 0.087 0.150 1.299
H -0.130 -0.904 1.474

Rotational constants (GHz): 4.222, 1.733, 1.318